**Geometry and vibrations, calculated (gas phase, Å, at the energy minimum)**

CS[C@@H](COC(C)=O)N=O, C5H9NO3S:

Vibrational wavenumbers, cm⁻¹: 38, 47, 66, 76, 94, 123, 170, 196, 216, 254, 294, 350, 380, 454, 577, 604, 664, 737, 804, 840, 938, 983, 987, 1004, 1058, 1074, 1090, 1142, 1213, 1266, 1277, 1320, 1365, 1402, 1424, 1474, 1481, 1488, 1488, 1507, 1568, 1809, 3050, 3068, 3072, 3075, 3131, 3143, 3144, 3154, 3184
Zero-point energy: 90.6 kcal/mol
Entropy at 298.15 K (vibrations below 60 cm^-1 counted as 60): 465.4 J/(mol K)
Rotational constants (GHz): 2.436, 0.544, 0.468

19
CS[C@@H](COC(C)=O)N=O C5H9NO3S
O 3.0375 -0.5623 0.8831
H 1.3820 -2.5076 2.6071
C 2.0101 -0.8520 1.4352
C -0.6051 0.3759 -0.7089
H 2.8670 -1.7082 3.1738
H 1.3974 1.0191 -0.2615
H -1.2258 -0.5214 -0.7152
H 1.3036 -0.5384 -1.1003
C 0.8305 0.0934 -0.3511
O -2.3067 1.1354 0.5596
O 0.7941 -0.5800 0.9111
H -2.7769 0.1152 -2.6526
H -2.6113 1.6451 -3.5387
H 1.2692 -0.9585 3.4285
C 1.8809 -1.5516 2.7529
S -0.6652 1.2191 -2.2967
N -1.1560 1.3608 0.2670
H -2.9849 1.6694 -1.8052
C -2.4404 1.1466 -2.5880

Nc1cc[nH]c1, C4H6N2:

Vibrational wavenumbers, cm⁻¹: 142, 291, 370, 404, 620, 635, 660, 674, 735, 797, 840, 900, 981, 1078, 1085, 1112, 1166, 1315, 1322, 1452, 1489, 1534, 1632, 1666, 3248, 3267, 3276, 3541, 3633, 3707
Zero-point energy: 62.3 kcal/mol
Entropy at 298.15 K (vibrations below 60 cm^-1 counted as 60): 309.6 J/(mol K)
Rotational constants (GHz): 8.904, 3.480, 2.511

12
Nc1cc[nH]c1 C4H6N2
C -0.6802 -0.5986 -0.6568
H -0.9438 -0.0098 2.5350
H 1.8734 1.3083 -1.2711
N 1.4915 0.3830 -1.3928
C 0.4795 0.1097 -0.4511
C -0.6046 -0.0536 1.5161
H 1.3115 1.0022 1.4232
H -2.2033 -1.1551 0.7043
C 0.5291 0.4543 0.9271
H 1.1614 0.2938 -2.3413
N -1.3277 -0.6941 0.5562
H -1.0869 -1.0400 -1.5486

C(#C[C@@H]1CNc2ccccc2SC1)c1ccccc1, C17H15NS:

Vibrational wavenumbers, cm⁻¹: 10, 21, 33, 68, 99, 124, 144, 211, 254, 261, 275, 300, 332, 353, 375, 408, 451, 471, 481, 505, 512, 542, 561, 572, 602, 631, 650, 677, 703, 716, 729, 736, 762, 769, 813, 859, 859, 868, 912, 935, 952, 984, 990, 1007, 1007, 1017, 1041, 1053, 1058, 1086, 1097, 1098, 1123, 1152, 1174, 1176, 1197, 1206, 1236, 1265, 1273, 1288, 1307, 1310, 1322, 1341, 1352, 1356, 1402, 1452, 1457, 1477, 1491, 1514, 1530, 1532, 1620, 1622, 1641, 1649, 2295, 3035, 3050, 3077, 3110, 3137, 3161, 3181, 3183, 3190, 3195, 3199, 3205, 3211, 3211, 3610
Zero-point energy: 172.2 kcal/mol
Entropy at 298.15 K (vibrations below 60 cm^-1 counted as 60): 532.7 J/(mol K)
Rotational constants (GHz): 1.037, 0.132, 0.125

34
C(#C[C@@H]1CNc2ccccc2SC1)c1ccccc1 C17H15NS
C -3.1592 0.5757 2.9202
C 1.7394 -1.7141 -2.6184
H -1.8067 2.3509 -0.2568
C 2.7945 -3.9030 -3.9952
C 1.3069 -3.0112 -2.3218
C 1.1939 -0.5966 -1.9108
C 2.7067 -1.5254 -3.6111
H 0.5140 2.9334 2.2750
C 3.2295 -2.6157 -4.2934
C 0.7212 0.3408 -1.3106
H 3.0398 -0.5231 -3.8399
N -0.0926 2.3379 1.7376
H -0.6339 3.1998 4.1194
H 0.5594 -3.1540 -1.5544
H 1.4918 -5.0951 -2.7734
H 0.4382 2.3879 -0.9943
C -1.3503 2.4607 3.7811
H -3.8782 -0.1469 2.5578
C -2.3997 2.0938 4.6062
C -3.3093 1.1318 4.1804
C -1.3982 1.3922 -0.5678
C -2.1077 0.9394 2.0733
H -2.5009 2.5534 5.5789
H -1.7584 1.1691 -1.5700
H 3.9764 -2.4601 -5.0590
H 3.2017 -4.7497 -4.5290
C 0.6431 1.4002 0.9008
C 1.8330 -4.0971 -3.0085
C 0.1346 1.4384 -0.5453
H -4.1341 0.8331 4.8103
H 1.6974 1.6709 0.9172
H 0.5580 0.3810 1.2807
S -2.0818 0.1123 0.5061
C -1.1685 1.8894 2.5150